**Conformers (computed, gas phase, atoms numbered as in the SMILES, hydrogens last, ±0.004 eV)**

CN(C[C@H](Oc1ncno1)C(F)F)CN(C)c1ncns1

conformer: shape | energy above the lowest (eV)
- 1: C1-N2-C3-C4 -93°; N2-C3-C4-O5 -71°; C3-C4-O5-C6 147°; C4-O5-C6-N7 9°; C3-C4-C11-F12 49° | 0.000
- 2: C1-N2-C3-C4 62°; N2-C3-C4-O5 -82°; C3-C4-O5-C6 133°; C4-O5-C6-N7 -7°; C3-C4-C11-F12 173° | 0.002
- 3: C1-N2-C3-C4 -168°; N2-C3-C4-O5 -94°; C3-C4-O5-C6 155°; C4-O5-C6-N7 0°; C3-C4-C11-F12 49° | 0.012
- 4: C1-N2-C3-C4 -84°; N2-C3-C4-O5 -55°; C3-C4-O5-C6 -59°; C4-O5-C6-N7 -9°; C3-C4-C11-F12 -66° | 0.021
- 5: C1-N2-C3-C4 -86°; N2-C3-C4-O5 66°; C3-C4-O5-C6 83°; C4-O5-C6-N7 0°; C3-C4-C11-F12 -56° | 0.066

C=C[C@H]1C[N@]1P(C)C

- 1: C1-C2-C3-C4 147°; C4-N5-P6-C7 -160° | 0.000
- 2: C1-C2-C3-C4 36°; C4-N5-P6-C7 97° | 0.085
- 3: C1-C2-C3-C4 79°; C4-N5-P6-C7 98° | 0.122

C=C[C@H]1C[N@@]1P(C)C

- 1: C1-C2-C3-C4 154°; C4-N5-P6-C7 158° | 0.000
- 2: C1-C2-C3-C4 33°; C4-N5-P6-C7 163° | 0.110
- 3: C1-C2-C3-C4 157°; C4-N5-P6-C7 58° | 0.137
- 4: C1-C2-C3-C4 34°; C4-N5-P6-C7 161° | 0.226

O=C(O)c1nccc(C(F)(F)F)n1

- 1: O1-C2-O3-H14 180°; O1-C2-C4-N5 -179°; C7-C8-C9-F10 -120°; hydrogen bond O3-H···N5 2.00 Å | 0.000
- 2: O1-C2-O3-H14 -180°; O1-C2-C4-N5 0°; C7-C8-C9-F10 180°; hydrogen bond O3-H···N13 2.00 Å | 0.027
- 3: O1-C2-O3-H14 0°; O1-C2-C4-N5 4°; C7-C8-C9-F10 -120° | 0.070
- 4: O1-C2-O3-H14 0°; O1-C2-C4-N5 -174°; C7-C8-C9-F10 -120° | 0.076

CSCNCCO

- 1: C1-S2-C3-N4 58°; S2-C3-N4-C5 56°; C3-N4-C5-C6 -175°; N4-C5-C6-O7 63°; C5-C6-O7-H18 -172° | 0.000
- 2: C1-S2-C3-N4 67°; S2-C3-N4-C5 177°; C3-N4-C5-C6 170°; N4-C5-C6-O7 -58°; C5-C6-O7-H18 41°; hydrogen bond O7-H···N4 2.26 Å | 0.010
- 3: C1-S2-C3-N4 -63°; S2-C3-N4-C5 -75°; C3-N4-C5-C6 -176°; N4-C5-C6-O7 62°; C5-C6-O7-H18 -171° | 0.041
- 4: C1-S2-C3-N4 -58°; S2-C3-N4-C5 -96°; C3-N4-C5-C6 85°; N4-C5-C6-O7 -74°; C5-C6-O7-H18 72° | 0.059
- 5: C1-S2-C3-N4 -61°; S2-C3-N4-C5 -70°; C3-N4-C5-C6 106°; N4-C5-C6-O7 54°; C5-C6-O7-H18 -44°; hydrogen bond O7-H···N4 2.25 Å | 0.060

COC(CCc1ccccc1)(OC)C1CC1

- 1: C1-O2-C3-C4 178°; O2-C3-C4-C5 -67°; C3-C4-C5-C6 178°; C4-C5-C6-C7 90°; O2-C3-O12-C13 -61° | 0.000
- 2: C1-O2-C3-C4 -64°; O2-C3-C4-C5 -54°; C3-C4-C5-C6 83°; C4-C5-C6-C7 -105°; O2-C3-O12-C13 61° | 0.040
- 3: C1-O2-C3-C4 -61°; O2-C3-C4-C5 166°; C3-C4-C5-C6 64°; C4-C5-C6-C7 -114°; O2-C3-O12-C13 62° | 0.042
- 4: C1-O2-C3-C4 177°; O2-C3-C4-C5 -68°; C3-C4-C5-C6 176°; C4-C5-C6-C7 -178°; O2-C3-O12-C13 -61° | 0.058
- 5: C1-O2-C3-C4 -175°; O2-C3-C4-C5 74°; C3-C4-C5-C6 -64°; C4-C5-C6-C7 -65°; O2-C3-O12-C13 60° | 0.076